Calculated tautomers (isolated molecules, 298.15 K, from a machine-learned potential, ±0.5 kcal/mol):

{"tautomer_a": "C[Si](C)(C)C(C=O)CC#N", "tautomer_b": "C[Si](C)(C)C(=CO)CC#N", "delta_h_a_to_b_kcal_per_mol": 8.2, "delta_g_a_to_b_kcal_per_mol": 7.9, "b_at_equilibrium": "<1"}
{"tautomer_a": "C[Si](C)(C)C(C=O)CCCO", "tautomer_b": "C[Si](C)(C)C(=CO)CCCO", "delta_h_a_to_b_kcal_per_mol": 8.3, "delta_g_a_to_b_kcal_per_mol": 8.4, "b_at_equilibrium": "<1"}